**Reaction energies (computed, gas phase, 298.15 K, ±0.03 eV)**

| reaction | type | heat of reaction (eV) |
| --- | --- | --- |
| CCN(N)c1ncno1 + chlorine (ClCl) = CCN(N)c1nc(Cl)no1 + hydrogen chloride (Cl) | chlorination of the aromatic ring | -1.142 |